# Bonds broken and formed (computed, isolated molecules, 298.15 K, bond dissociation enthalpies in kcal/mol, machine-learned potential, ±0.5 kcal/mol)

OCCc1nc[nH]n1 + ClCl -> OCCc1n[nH]c(Cl)n1 + Cl: ΔH -26.1 kcal/mol
  broken: C-H in OCCc1nc[nH]n1 118.6, Cl-Cl in ClCl 57.8
  formed: C-Cl in OCCc1n[nH]c(Cl)n1 99.5, H-Cl in Cl 103.0